Bond dissociation enthalpy by substituent, computed (isolated molecules, 298.15 K, from a machine-learned potential, ±0.02 eV):

substituent: molecule | product | bond dissociation enthalpy (eV)
chloro: C=CCc1ccc(Cl)cc1 | C=CCc1c[c]c(Cl)cc1 + [H] | 4.958
nitro: C=CCc1ccc([N+](=O)[O-])cc1 | C=CCc1c[c]c([N+](=O)[O-])cc1 + [H] | 5.003
cyano: C=CCc1ccc(C#N)cc1 | C=CCc1c[c]c(C#N)cc1 + [H] | 4.960
phenoxy: C=CCc1ccc(Oc2ccccc2)cc1 | C=CCc1c[c]c(Oc2ccccc2)cc1 + [H] | 4.922
4-chlorophenyl: C=CCc1ccc(-c2ccc(Cl)cc2)cc1 | C=CCc1c[c]c(-c2ccc(Cl)cc2)cc1 + [H] | 4.872

acetamido: CC(=O)NC(C)CCCN | C[C](CCCN)NC(C)=O + [H] | 4.018
azidocarbonyl: CC(CCCN)C(=O)N=[N+]=[N-] | C[C](CCCN)C(=O)N=[N+]=[N-] + [H] | 3.777
ethynyl: C#CC(C)CCCN | C#C[C](C)CCCN + [H] | 3.782
bromo: CC(Br)CCCN | C[C](Br)CCCN + [H] | 4.219
methoxycarbonyl: COC(=O)C(C)CCCN | COC(=O)[C](C)CCCN + [H] | 3.862

4-nitrophenyl: CC(F)c1ccc([N+](=O)[O-])cc1 | [CH3] + O=[N+]([O-])c1ccc([CH]F)cc1 | 3.447
acetamido: CC(=O)NC(C)F | CC(=O)N[CH]F + [CH3] | 4.000
isopropyl: CC(C)C(C)F | CC(C)[CH]F + [CH3] | 3.990
trifluoromethyl: CC(F)C(F)(F)F | [CH3] + F[CH]C(F)(F)F | 4.150
4-methylphenyl: Cc1ccc(C(C)F)cc1 | Cc1ccc([CH]F)cc1 + [CH3] | 3.475